## Calculated reaction enthalpies from bond strengths (isolated molecules, 298.15 K, bond dissociation enthalpies in kJ/mol, from a machine-learned potential, ±2 kJ/mol)

CC(C)(Br)CC(=O)O + hydrogen, [H][H] -> CC(C)CC(=O)O + hydrogen bromide, Br: ΔH -45.0 kJ/mol
  broken: C-Br in CC(C)(Br)CC(=O)O 290.4, H-H in hydrogen, [H][H] 435.4
  formed: C-H in CC(C)CC(=O)O 406.1, Br-H in hydrogen bromide, Br 364.7

CC(C)(Br)CC=O + hydrogen peroxide, OO -> CC(C)(Br)CO + formic acid, O=CO: ΔH -303.9 kJ/mol
  broken: C-C in CC(C)(Br)CC=O 335.9, O-O in hydrogen peroxide, OO 209.5
  formed: C-O in CC(C)(Br)CO 392.5, C-O in formic acid, O=CO 456.8